**Reaction enthalpies from bond strengths (calculated, gas phase, 298.15 K, bond dissociation enthalpies in kcal/mol, from a machine-learned potential, ±0.5 kcal/mol)**

CCCOC(=O)C(N)O + ammonia (N) → methylamine (CN) + CCOC(=O)C(N)O
Broken: C-C in CCCOC(=O)C(N)O 91.1, N-H in ammonia (N) 107.2
Formed: C-N in methylamine (CN) 84.2, C-H in CCOC(=O)C(N)O 103.0
ΔH = 198.3 - 187.2 = 11.1 kcal/mol